Geometry and vibrations, computed (isolated molecules, Å, at the energy minimum):

C#C[C@H]1[C@H](F)[C@@H](O)[C@@H]2CCC[C@H](CCO)[C@@H]12, C13H19FO2

35
C#C[C@H]1[C@H](F)[C@@H](O)[C@@H]2CCC[C@H](CCO)[C@@H]12 C13H19FO2
H -2.11 -1.33 -0.83
H 1.85 0.09 2.25
C -2.14 -0.92 0.19
H 2.48 -0.92 -2.50
H 0.34 1.90 3.01
O 3.77 0.35 -0.89
H -3.61 0.58 -1.29
H 0.11 -2.09 -1.59
H -3.62 0.01 1.46
C -0.88 0.61 1.79
C -3.51 -0.32 0.43
C 0.35 -0.58 0.00
H 0.13 2.45 1.35
C 0.30 1.56 1.97
C -0.39 0.59 -3.26
C 1.62 0.92 1.57
H -2.00 -1.77 0.87
O -3.76 0.82 -0.37
H -0.78 -0.24 2.48
H -0.75 1.27 -4.00
C -0.98 0.06 0.36
H -1.15 0.91 -0.31
H 1.35 1.23 -0.53
H -1.81 1.12 2.06
C 0.55 -1.11 -1.43
C 1.51 0.39 0.15
C 2.68 -0.41 -0.39
H 0.52 -1.42 0.68
F 2.44 -2.58 -1.38
C 0.03 -0.19 -2.44
H 3.03 -1.12 0.37
H 4.17 0.81 -0.16
C 2.09 -1.24 -1.54
H 2.44 1.64 1.66
H -4.28 -1.08 0.26

Harmonic vibrations (cm^-1): 22, 31, 54, 103, 120, 127, 149, 172, 220, 238, 248, 268, 282, 310, 324, 341, 393, 397, 423, 451, 479, 498, 512, 581, 596, 622, 647, 654, 727, 794, 842, 862, 878, 903, 929, 964, 971, 993, 1024, 1037, 1058, 1071, 1072, 1092, 1100, 1111, 1120, 1140, 1151, 1154, 1184, 1192, 1226, 1240, 1243, 1257, 1266, 1275, 1300, 1319, 1321, 1344, 1350, 1352, 1364, 1376, 1383, 1388, 1388, 1402, 1417, 1425, 1428, 1441, 1481, 1489, 1492, 1502, 1526, 2168, 2983, 3002, 3004, 3005, 3008, 3020, 3023, 3027, 3039, 3053, 3060, 3081, 3083, 3084, 3106, 3115, 3460, 3831, 3845
Zero-point energy: 8.222 eV
Entropy at 298.15 K (vibrations below 60 cm^-1 counted as 60): 526.9 J/(mol K)
Rotational constants (GHz): 0.747, 0.382, 0.310

COC(CSC)(OC)OC(C)=O, C7H14O4S

26
COC(CSC)(OC)OC(C)=O C7H14O4S
H -0.95 2.90 1.28
H -1.65 -1.29 0.87
H -0.23 -2.20 0.31
O -0.79 0.98 0.71
C 0.32 -0.72 2.75
H 2.90 0.95 -2.02
H 3.21 -0.68 -2.68
H 1.73 0.21 -3.11
H -2.20 0.91 -1.42
O 1.83 -1.75 -0.81
S -1.46 -1.40 -1.51
C 2.45 0.01 -2.32
O 0.94 -0.30 1.54
H -0.02 -1.75 2.68
C -2.68 -0.07 -1.50
C -0.82 -1.30 0.17
H -3.21 -0.14 -2.45
C 1.73 -0.61 -1.17
C 0.07 -0.09 0.48
H 0.54 2.11 1.84
O 0.90 0.30 -0.60
H 1.08 -0.64 3.52
H 0.38 2.59 0.14
C -0.15 2.22 1.01
H -0.53 -0.07 3.00
H -3.39 -0.20 -0.69

Harmonic vibrations (cm^-1): 36, 63, 75, 78, 97, 99, 120, 136, 161, 177, 200, 215, 253, 293, 318, 358, 367, 414, 471, 559, 595, 625, 694, 728, 779, 826, 842, 941, 978, 988, 1024, 1059, 1068, 1076, 1100, 1131, 1185, 1188, 1201, 1225, 1252, 1264, 1296, 1324, 1360, 1406, 1444, 1470, 1472, 1480, 1481, 1487, 1491, 1498, 1508, 1519, 1528, 1821, 3032, 3050, 3052, 3065, 3076, 3103, 3129, 3138, 3142, 3153, 3157, 3158, 3159, 3182
Zero-point energy: 5.792 eV
Entropy at 298.15 K (vibrations below 60 cm^-1 counted as 60): 517.6 J/(mol K)
Rotational constants (GHz): 0.828, 0.788, 0.590